Computed positions (Å), a relaxed molecule. Atoms in the order of the SMILES, hydrogens last

C=C[C@H](N/C=C\C(N)=O)c1ccncc1

atom x y z
C1 2.525 -0.446 -0.755
C2 1.474 -1.200 -1.068
C3 0.035 -0.768 -0.913
N4 -0.108 0.586 -0.429
C5 -0.027 1.645 -1.260
C6 0.187 2.933 -0.884
C7 0.453 3.280 0.503
N8 0.690 4.602 0.759
O9 0.506 2.450 1.414
C10 -0.710 -1.714 0.005
C11 -1.889 -2.332 -0.390
C12 -2.539 -3.178 0.501
N13 -2.101 -3.435 1.735
C14 -0.969 -2.830 2.107
C15 -0.240 -1.979 1.288
H16 3.530 -0.822 -0.882
H17 2.407 0.557 -0.366
H18 1.617 -2.205 -1.452
H19 -0.445 -0.813 -1.895
H20 0.108 0.801 0.541
H21 -0.172 1.415 -2.310
H22 0.182 3.701 -1.642
H23 0.455 5.298 0.079
H24 0.733 4.873 1.723
H25 -2.302 -2.161 -1.375
H26 -3.457 -3.673 0.210
H27 -0.625 -3.046 3.110
H28 0.680 -1.536 1.645